**Calculated tautomers (gas phase, 298.15 K, from a machine-learned potential, ±2 kJ/mol)**

tautomer A: tautomer B | ΔH (A to B) (kJ/mol) | ΔG (A to B) (kJ/mol)
- CC(C)c1cccnc1CCO: CC(C)C1=CC=CNC1=CCO | 84.0 | 83.7
- CC(C)c1cccnc1S: CC(C)c1ccc[nH]c1=S | 1.8 | 3.7